Heats of reaction, computed (isolated molecules, 298.15 K, ±0.5 to 1 kcal/mol)

| reaction | reaction enthalpy (kcal/mol) | Gibbs energy of reaction (kcal/mol) |
| --- | --- | --- |
| CCc1ccccc1C(C)(C)C + nitric acid, O[N+](=O)[O-] ⇌ CCc1cc([N+](=O)[O-])ccc1C(C)(C)C + water, O | -31.7 | -30.4 |
| CCc1ccccc1C(C)(C)C + chlorine, ClCl ⇌ CC(Cl)c1ccccc1C(C)(C)C + hydrogen chloride, Cl | -30.4 | -29.8 |
| CCc1ccccc1C(C)(C)C + chlorine, ClCl ⇌ CCc1ccccc1C(C)(C)CCl + hydrogen chloride, Cl | -28.2 | -27.6 |
| CCc1ccccc1C(C)(C)C + chlorine, ClCl ⇌ CCc1cc(Cl)ccc1C(C)(C)C + hydrogen chloride, Cl | -30.0 | -29.6 |
| C#CC(O)C=C + water, O ⇌ C#CC(O)C(C)O | -15.6 | -4.1 |
| C#CC(O)C=C + hydrogen bromide, Br ⇌ C#CC(O)C(C)Br | -20.9 | -9.9 |
| C#CC(O)C=C + bromine, BrBr ⇌ C#CC(O)C(Br)CBr | -30.5 | -19.1 |
| C#CC(O)C=C + 1,3-butadiene, C=CC=C ⇌ C#CC(O)C1CC=CCC1 | -41.4 | -26.8 |
| FC(F)C(Oc1ccccc1)c1ccccc1 + nitric acid, O[N+](=O)[O-] ⇌ O=[N+]([O-])c1ccccc1C(Oc1ccccc1)C(F)F + water, O | -27.2 | -25.1 |
| FC(F)C(Oc1ccccc1)c1ccccc1 + chlorine, ClCl ⇌ FC(F)C(Oc1ccccc1)c1ccccc1Cl + hydrogen chloride, Cl | -28.5 | -27.5 |
| FC(F)C(Oc1ccccc1)c1ccccc1 + nitric acid, O[N+](=O)[O-] ⇌ O=[N+]([O-])c1ccccc1OC(c1ccccc1)C(F)F + water, O | -24.6 | -22.9 |
| FC(F)C(Oc1ccccc1)c1ccccc1 + methane, C ⇌ CC(F)F + c1ccc(COc2ccccc2)cc1 | 2.2 | 0.0 |
| COC(=O)CS(=O)(=O)NCC=O + chlorine, ClCl ⇌ O=CCNS(=O)(=O)CC(=O)OCCl + hydrogen chloride, Cl | -26.7 | -26.4 |
| COC(=O)CS(=O)(=O)NCC=O + hydrogen peroxide, OO ⇌ COC(=O)CS(=O)(=O)NCC(=O)O + water, O | -88.1 | -86.6 |
| COC(=O)CS(=O)(=O)NCC=O + chlorine, ClCl ⇌ COC(=O)CS(=O)(=O)NC(Cl)C=O + hydrogen chloride, Cl | -27.6 | -27.3 |
| COC(=O)CS(=O)(=O)NCC=O + methane, C ⇌ formaldehyde, C=O + CCNS(=O)(=O)CC(=O)OC | 9.2 | 7.0 |
| N#CC=CCBr + hydrogen chloride, Cl ⇌ N#CC=CCCl + hydrogen bromide, Br | 2.7 | 2.8 |
| N#CC=CCBr + water, O ⇌ N#CC(O)CCBr | -7.3 | 3.9 |
| N#CC=CCBr + methane, C ⇌ acrylonitrile, C=CC#N + bromoethane, CCBr | 4.0 | 2.3 |
| N#CC=CCBr + chlorine, ClCl ⇌ N#CC=CC(Cl)Br + hydrogen chloride, Cl | -24.6 | -24.0 |
| CCCCC(C)C + chlorine, ClCl ⇌ CCC(Cl)CC(C)C + hydrogen chloride, Cl | -32.6 | -31.6 |
| CCCCC(C)C + methane, C ⇌ isobutane, CC(C)C + butane, CCCC | 2.1 | 1.4 |
| CCCCC(C)C + chlorine, ClCl ⇌ CC(C)CCCCCl + hydrogen chloride, Cl | -29.0 | -28.2 |
| C=C(C)C=CC1CC1CCO + bromine, BrBr ⇌ CC(Br)(C=CC1CC1CCO)CBr | -23.1 | -11.8 |
| C=C(C)C=CC1CC1CCO + chlorine, ClCl ⇌ C=C(C)C=CC1CC1CC(O)Cl + hydrogen chloride, Cl | -35.7 | -35.0 |
| C=C(C)C=CC1CC1CCO + 1,3-butadiene, C=CC=C ⇌ C=C(C)C1CC=CCC1C1CC1CCO | -34.7 | -18.9 |
| C=C(C)C=CC1CC1CCO + hydrogen chloride, Cl ⇌ CC(C=CC1CC1CCO)CCl | -8.6 | 1.0 |
| OCc1csc(CO)n1 + chlorine, ClCl ⇌ OCc1nc(CO)c(Cl)s1 + hydrogen chloride, Cl | -24.2 | -23.8 |
| OCc1csc(CO)n1 + chlorine, ClCl ⇌ OCc1nc(C(O)Cl)cs1 + hydrogen chloride, Cl | -32.5 | -31.6 |
| OCc1csc(CO)n1 + chlorine, ClCl ⇌ OCc1csc(C(O)Cl)n1 + hydrogen chloride, Cl | -32.0 | -31.1 |
| OCc1csc(CO)n1 + methane, C ⇌ methanol, CO + Cc1csc(CO)n1 | 4.2 | 2.3 |
| COCCC(=O)N(C)Cc1ccc(OC)cc1 + methane, C ⇌ CCC(=O)N(C)Cc1ccc(OC)cc1 + dimethyl ether, COC | 5.1 | 3.1 |
| COCCC(=O)N(C)Cc1ccc(OC)cc1 + nitric acid, O[N+](=O)[O-] ⇌ COCCC(=O)N(C)Cc1ccc(OC)c([N+](=O)[O-])c1 + water, O | -27.5 | -25.4 |
| COCCC(=O)N(C)Cc1ccc(OC)cc1 + water, O ⇌ CNCc1ccc(OC)cc1 + COCCC(=O)O | 6.2 | 3.8 |
| COCCC(=O)N(C)Cc1ccc(OC)cc1 + chlorine, ClCl ⇌ COCCC(=O)N(C)Cc1ccc(OC)cc1Cl + hydrogen chloride, Cl | -30.3 | -29.6 |
| C=Cc1c[nH]c(C(=O)O)n1 + 1,3-butadiene, C=CC=C ⇌ O=C(O)c1nc(C2CC=CCC2)c[nH]1 | -37.7 | -23.1 |
| C=Cc1c[nH]c(C(=O)O)n1 + methylamine, CN ⇌ C=Cc1c[nH]c(C(=O)NC)n1 + water, O | -10.8 | -10.5 |
| C=Cc1c[nH]c(C(=O)O)n1 + nitric acid, O[N+](=O)[O-] ⇌ C=Cc1nc(C(=O)O)[nH]c1[N+](=O)[O-] + water, O | -25.3 | -23.9 |
| C=Cc1c[nH]c(C(=O)O)n1 + hydrogen bromide, Br ⇌ CC(Br)c1c[nH]c(C(=O)O)n1 | -15.4 | -4.7 |
| COc1ccc2ccc(OC(C)=O)nc2c1 + water, O ⇌ acetic acid, CC(=O)O + COc1ccc2ccc(O)nc2c1 | -7.7 | -8.8 |
| COc1ccc2ccc(OC(C)=O)nc2c1 + methane, C ⇌ ethane, CC + COc1ccc2ccc(OC=O)nc2c1 | 9.1 | 8.5 |
| COc1ccc2ccc(OC(C)=O)nc2c1 + nitric acid, O[N+](=O)[O-] ⇌ COc1cc2nc(OC(C)=O)ccc2cc1[N+](=O)[O-] + water, O | -23.7 | -22.3 |
| COc1ccc2ccc(OC(C)=O)nc2c1 + chlorine, ClCl ⇌ CC(=O)Oc1ccc2ccc(OCCl)cc2n1 + hydrogen chloride, Cl | -29.4 | -28.7 |
| C=CCCCc1ccccc1 + water, O ⇌ OCCCCCc1ccccc1 | -7.5 | 3.0 |
| C=CCCCc1ccccc1 + chlorine, ClCl ⇌ C=CCCCc1ccc(Cl)cc1 + hydrogen chloride, Cl | -29.6 | -29.0 |
| C=CCCCc1ccccc1 + hydrogen bromide, Br ⇌ BrCCCCCc1ccccc1 | -16.7 | -6.0 |
| C=CCCCc1ccccc1 + 1,3-butadiene, C=CC=C ⇌ C1=CCC(CCCc2ccccc2)CC1 | -38.9 | -23.9 |